Computed bond dissociation enthalpy by substituent (gas phase, 298.15 K, ±0.5 kcal/mol)

substituent: molecule | product | bond dissociation enthalpy (kcal/mol)
carboxymethyl: O=C(O)CC(=O)CCO | O=[C]CC(=O)O + [CH2]CO | 87.5
H: O=CCCO | [CH]=O + [CH2]CO | 85.7
amino: NC(=O)CCO | N[C]=O + [CH2]CO | 90.4
carboxy: O=C(O)C(=O)CCO | O=[C]C(=O)O + [CH2]CO | 89.2
benzyl: O=C(CCO)Cc1ccccc1 | O=[C]Cc1ccccc1 + [CH2]CO | 87.0